## Calculated reaction enthalpies from bond strengths (isolated molecules, 298.15 K, bond dissociation enthalpies in kcal/mol, from a machine-learned potential, ±0.5 kcal/mol)

CCC1CCC([Si](C)(C)C)C1 + O → C[Si](C)(C)C1CCC(CCO)C1 + [H][H]: ΔH 21.7 kcal/mol
  broken: C-H in CCC1CCC([Si](C)(C)C)C1 101.2, O-H in O 118.6
  formed: C-O in C[Si](C)(C)C1CCC(CCO)C1 94.0, H-H in [H][H] 104.1